**Reaction enthalpies from bond strengths, computed (isolated molecules, 298.15 K, bond dissociation enthalpies in kcal/mol, from a machine-learned potential, ±0.5 kcal/mol)**

Cc1cc2cccc(Cl)c2[nH]1 + hydrogen sulfide (S) → Cc1cc2cccc(S)c2[nH]1 + hydrogen chloride (Cl): ΔH -3.5 kcal/mol
  broken: C-Cl in Cc1cc2cccc(Cl)c2[nH]1 98.9, S-H in hydrogen sulfide (S) 90.9
  formed: C-S in Cc1cc2cccc(S)c2[nH]1 90.3, Cl-H in hydrogen chloride (Cl) 103.0